# Reaction thermochemistry, calculated (isolated molecules, 298.15 K, from a machine-learned potential, ±0.7 kcal/mol)

reaction                                                                                  type                                                               heat of reaction (kcal/mol)  Gibbs energy of reaction (kcal/mol)
CC(C)C(=O)COP(=O)(O)O + hydrogen, [H][H] ⇌ CC(C)C(O)COP(=O)(O)O                           reverse of the loss of hydrogen from the alcohol                   -16.3                        -7.0
CS(=O)(=O)c1nc(O)ncc1Cl + hydrogen chloride, Cl ⇌ CS(=O)(=O)c1ccnc(O)n1 + chlorine, ClCl  reverse of the chlorination of the aromatic ring                   23.5                         22.8
O=C=C(CF)CC=O + hydrogen, [H][H] ⇌ O=C=C(CF)CCO                                           reverse of the loss of hydrogen from the alcohol                   -19.3                        -9.8
N#CC(O)(CCO)Cc1ccncc1 ⇌ O=C(CCO)Cc1ccncc1 + hydrogen cyanide, C#N                         reverse of the addition of hydrogen cyanide to the carbonyl group  12.0                         0.3
acetic acid, CC(=O)O + OCC#CCF ⇌ CC(=O)OCC#CCF + water, O                                 reverse of the hydrolysis of the C(=O)-O bond                      -3.0                         -1.3
C=Cc1cc(C2(Cl)CC2)n[nH]1 + hydrogen chloride, Cl ⇌ C=Cc1cc(C2CC2)n[nH]1 + chlorine, ClCl  reverse of the chlorination of a saturated carbon                  28.8                         27.9